Computed positions (Å), relaxed positions (Å), forces (eV/Å, ±0.009) and work on the way back, half of force times distance (eV), distorted molecules. Atoms in the order of the SMILES, hydrogens last

N/C=C\[C@@H]1C[C@H]1C(F)(F)F

atom x y z x0 y0 z0 Fx Fy Fz work
N1 1.733 1.116 -1.242 1.754 1.119 -1.237 1.828 0.908 0.539 0.022
C2 1.472 1.749 -0.001 1.469 1.725 -0.026 -0.179 -1.728 -1.786 0.043
C3 0.403 1.515 0.722 0.365 1.514 0.706 -2.664 -0.784 0.385 0.048
C4 -0.702 0.548 0.333 -0.674 0.532 0.310 1.418 1.690 -1.936 0.029
C5 -1.248 -0.332 1.305 -1.293 -0.372 1.333 -1.797 -1.412 3.781 0.122
C6 -0.316 -0.905 0.348 -0.325 -0.938 0.337 1.647 -1.351 -0.909 0.020
C7 -0.761 -1.794 -0.768 -0.815 -1.823 -0.750 -1.832 -1.211 1.672 0.082
F8 -0.756 -3.124 -0.438 -0.834 -3.111 -0.385 0.078 0.651 0.404 0.012
F9 -0.060 -1.721 -1.837 -0.017 -1.745 -1.834 2.150 0.582 -1.991 0.036
F10 -2.013 -1.533 -1.163 -2.050 -1.508 -1.155 -0.660 0.278 0.324 0.017
H11 2.763 1.044 -1.425 2.726 1.061 -1.480 -1.754 -0.102 0.119 0.028
H12 1.227 0.263 -1.416 1.241 0.280 -1.452 0.097 -0.027 0.075 -0.001
H13 2.180 2.420 0.349 2.195 2.461 0.290 1.332 1.144 0.291 0.025
H14 0.184 2.022 1.637 0.211 2.108 1.594 0.348 0.493 0.330 0.019
H15 -1.394 0.785 -0.485 -1.336 0.819 -0.500 0.484 0.275 0.241 0.017
H16 -0.932 -0.256 2.381 -0.942 -0.291 2.350 -0.173 -0.091 -1.311 0.023
H17 -2.266 -0.695 1.212 -2.335 -0.627 1.213 -0.029 0.389 -0.028 0.014
H18 0.679 -1.185 0.704 0.662 -1.206 0.685 -0.295 0.298 -0.201 0.001

Sum of the work: 0.557 eV. Energy above the relaxed shape: 0.547 eV

N#CCCOCC#N

atom x y z x0 y0 z0 Fx Fy Fz work
N1 1.624 2.835 1.425 1.538 2.815 1.363 3.202 2.117 4.815 -0.308
C2 1.069 2.425 0.553 0.954 2.325 0.494 -5.709 -2.844 -7.511 0.692
C3 0.062 1.809 -0.743 0.189 1.708 -0.589 9.412 -4.963 5.493 1.271
C4 -0.306 0.232 -0.118 -0.428 0.388 -0.167 -7.853 8.957 -4.572 1.290
O5 0.605 -0.545 0.184 0.634 -0.514 0.079 7.845 -0.563 0.316 0.088
C6 0.281 -1.743 0.616 0.199 -1.743 0.591 -7.008 2.051 -9.241 0.403
C7 -0.595 -2.443 -0.565 -0.636 -2.482 -0.377 17.104 12.032 14.459 0.774
N8 -1.325 -2.974 -1.056 -1.306 -3.022 -1.149 -16.102 -11.755 -11.643 0.671
H9 -0.629 2.469 -0.939 -0.597 2.396 -0.896 -3.973 3.020 -0.917 -0.194
H10 0.897 1.671 -1.472 0.847 1.545 -1.441 -1.248 0.232 0.052 0.017
H11 -1.015 0.574 0.695 -1.031 0.515 0.737 0.333 -1.082 -0.674 0.015
H12 -0.846 0.111 -1.154 -1.070 0.013 -0.967 0.104 -1.471 1.987 0.246
H13 -0.189 -1.662 1.438 -0.377 -1.613 1.511 -5.136 0.490 5.515 0.696
H14 0.941 -2.284 0.911 1.086 -2.330 0.814 9.028 -6.223 1.919 0.705

Sum of the work: 6.366 eV. Energy above the relaxed shape: 6.502 eV

C=C/C=C(\C(=O)Cc1ccccc1)[C@@H]1CO1

atom x y z x0 y0 z0 Fx Fy Fz work
C1 3.527 2.071 1.953 3.516 2.014 1.901 -1.325 -2.374 -7.699 0.275
C2 2.975 1.237 0.954 2.941 1.230 0.978 -1.720 -1.281 8.506 0.136
C3 2.029 0.076 1.387 2.040 0.163 1.368 0.990 1.197 -3.267 0.089
C4 1.339 -0.796 0.537 1.380 -0.697 0.565 3.554 3.001 3.146 0.265
C5 1.525 -0.724 -0.847 1.499 -0.683 -0.922 0.390 0.407 -5.028 0.192
O6 2.526 -0.300 -1.465 2.486 -0.266 -1.497 -1.187 -0.495 1.555 -0.010
C7 0.325 -1.158 -1.738 0.301 -1.176 -1.715 -1.918 -0.209 4.726 0.079
C8 -0.966 -0.268 -1.478 -0.931 -0.342 -1.457 1.867 -2.324 -0.674 0.112
C9 -2.190 -0.913 -1.399 -2.183 -0.941 -1.324 -0.437 -0.592 0.733 0.034
C10 -3.316 -0.181 -1.092 -3.316 -0.172 -1.084 -1.298 1.306 0.098 0.006
C11 -3.199 1.222 -1.009 -3.208 1.210 -0.967 -2.252 0.758 0.412 0.014
C12 -1.968 1.850 -1.172 -1.964 1.815 -1.100 -0.762 2.346 1.288 0.004
C13 -0.853 1.092 -1.321 -0.833 1.045 -1.347 2.212 -0.307 -1.143 0.044
C14 0.471 -1.737 1.124 0.437 -1.686 1.160 -4.121 1.024 3.652 0.162
C15 -0.910 -1.266 1.565 -0.878 -1.286 1.671 2.097 -2.474 2.076 0.168
O16 0.234 -1.627 2.634 0.201 -1.584 2.560 -1.100 0.360 -3.749 0.165
H17 3.337 1.824 2.874 3.331 1.861 2.957 -0.577 -0.657 5.084 0.201
H18 4.124 2.820 1.535 4.184 2.814 1.622 0.907 1.272 0.375 0.040
H19 3.101 1.401 0.011 3.149 1.374 -0.071 0.902 0.882 -5.531 0.237
H20 1.807 0.017 2.408 1.848 0.066 2.432 -0.165 -0.159 1.364 0.009
H21 0.622 -1.203 -2.696 0.585 -1.143 -2.766 1.019 0.294 -3.405 0.109
H22 0.072 -2.215 -1.447 0.093 -2.216 -1.454 0.025 0.853 -0.193 0.001
H23 -2.294 -1.995 -1.406 -2.269 -2.017 -1.405 0.367 0.139 -0.281 0.003
H24 -4.327 -0.615 -0.904 -4.280 -0.652 -0.983 1.156 0.154 -0.329 0.037
H25 -4.166 1.838 -0.790 -4.088 1.808 -0.774 2.025 -1.118 -0.427 0.092
H26 -1.819 2.958 -0.986 -1.872 2.889 -1.011 -0.565 -1.423 -0.509 0.070
H27 0.167 1.505 -1.476 0.132 1.526 -1.448 -0.927 0.028 0.404 0.022
H28 0.455 -2.725 0.809 0.544 -2.710 0.816 0.305 -1.716 -0.539 -0.001
H29 -1.692 -2.033 1.665 -1.691 -2.002 1.680 0.354 0.529 -0.290 0.006
H30 -1.213 -0.249 1.664 -1.153 -0.240 1.615 0.186 0.579 -0.356 0.017

Sum of the work: 2.578 eV. Energy above the relaxed shape: 2.619 eV

CP(C)c1cccc(C=O)c1

atom x y z x0 y0 z0 Fx Fy Fz work
C1 0.360 -2.234 -1.708 0.368 -2.278 -1.768 0.220 0.336 -4.749 0.136
P2 0.595 -2.047 -0.033 0.540 -2.085 0.055 -0.961 -1.508 4.131 0.237
C3 -1.166 -2.459 0.624 -1.186 -2.449 0.548 0.181 1.107 -1.608 0.065
C4 0.623 -0.284 0.098 0.570 -0.257 0.143 -3.444 0.440 1.035 0.120
C5 1.686 0.331 -0.394 1.728 0.394 -0.313 4.501 5.291 -0.570 0.238
C6 1.859 1.827 -0.311 1.847 1.775 -0.267 -5.445 -3.774 2.131 0.178
C7 0.749 2.572 0.316 0.811 2.538 0.264 4.844 -0.288 -2.869 0.230
C8 -0.362 1.939 0.729 -0.334 1.908 0.737 0.919 -3.045 -0.487 0.058
C9 -1.380 2.726 1.313 -1.427 2.724 1.304 -1.630 -1.760 0.275 0.039
O10 -2.398 2.280 1.764 -2.464 2.273 1.736 -1.411 -0.786 0.765 0.039
C11 -0.415 0.517 0.611 -0.456 0.517 0.673 -2.264 -0.096 1.294 0.087
H12 0.223 -3.284 -1.989 0.240 -3.334 -2.000 0.239 0.002 0.209 0.001
H13 -0.541 -1.714 -2.170 -0.483 -1.715 -2.155 1.218 -0.205 0.546 0.040
H14 1.367 -1.899 -2.223 1.276 -1.934 -2.260 -2.120 -0.505 0.710 0.092
H15 -1.426 -3.466 0.363 -1.362 -3.511 0.381 0.317 -0.814 0.261 0.031
H16 -1.384 -2.240 1.660 -1.329 -2.253 1.609 0.378 -0.108 0.233 0.005
H17 -1.901 -1.897 0.013 -1.915 -1.877 -0.027 0.390 0.148 0.295 -0.007
H18 2.594 -0.216 -0.688 2.549 -0.195 -0.704 -0.572 0.111 -0.179 0.015
H19 2.745 2.235 -0.581 2.746 2.252 -0.631 2.365 1.388 -0.881 0.035
H20 0.891 3.642 0.323 0.892 3.616 0.318 -0.309 0.185 0.365 -0.003
H21 -1.286 3.741 1.305 -1.241 3.813 1.310 0.855 3.241 -0.098 0.136
H22 -1.383 0.058 1.034 -1.367 0.075 1.050 1.729 0.641 -0.808 0.013

Sum of the work: 1.782 eV. Energy above the relaxed shape: 1.791 eV